## Enthalpies of homolysis, computed (gas phase, 298.15 K, ±2 kJ/mol)

### Nc1cccc(C(=O)CC(=O)O)c1

bond	radicals formed	enthalpy of homolysis (kJ/mol)
C-C	Nc1cccc([C]=O)c1 + [CH2]C(=O)O	331
C-C	[CH2]C(=O)c1cccc(N)c1 + O=[C]O	359
C-H	Nc1cccc(C(=O)[CH]C(=O)O)c1 + [H] (hydrogen atom)	382
N-H	[NH]c1cccc(C(=O)CC(=O)O)c1 + [H] (hydrogen atom)	391
C-C	Nc1c[c]ccc1 + O=[C]CC(=O)O	419
C-N	[NH2] (amino radical) + O=C(O)CC(=O)c1c[c]ccc1	441
C-O	Nc1cccc(C(=O)C[C]=O)c1 + [OH] (hydroxyl radical)	459
O-H	Nc1cccc(C(=O)CC([O])=O)c1 + [H] (hydrogen atom)	464
C-H	Nc1[c]c(C(=O)CC(=O)O)ccc1 + [H] (hydrogen atom)	473
C-H	Nc1c[c]cc(C(=O)CC(=O)O)c1 + [H] (hydrogen atom)	473
C-H	Nc1cc[c]c(C(=O)CC(=O)O)c1 + [H] (hydrogen atom)	473
C-H	Nc1[c]ccc(C(=O)CC(=O)O)c1 + [H] (hydrogen atom)	475

### Nc1cccc(C(=O)CC(F)(F)F)c1

bond	radicals formed	enthalpy of homolysis (kJ/mol)
C-C	Nc1cccc([C]=O)c1 + [CH2]C(F)(F)F	350
C-C	[CH2]C(=O)c1cccc(N)c1 + F[C](F)F	385
N-H	[NH]c1cccc(C(=O)CC(F)(F)F)c1 + [H] (hydrogen atom)	386
C-H	Nc1cccc(C(=O)[CH]C(F)(F)F)c1 + [H] (hydrogen atom)	412
C-C	Nc1c[c]ccc1 + O=[C]CC(F)(F)F	413
C-N	[NH2] (amino radical) + O=C(CC(F)(F)F)c1c[c]ccc1	440
C-H	Nc1cc[c]c(C(=O)CC(F)(F)F)c1 + [H] (hydrogen atom)	472
C-H	Nc1[c]c(C(=O)CC(F)(F)F)ccc1 + [H] (hydrogen atom)	472
C-H	Nc1c[c]cc(C(=O)CC(F)(F)F)c1 + [H] (hydrogen atom)	472
C-H	Nc1[c]ccc(C(=O)CC(F)(F)F)c1 + [H] (hydrogen atom)	475
C-F	Nc1cccc(C(=O)C[C](F)F)c1 + [F] (fluorine atom)	530